Enthalpies of isomers, computed (isolated molecules, 298.15 K):

C9H14F2OS (±0.01 eV)

| isomer | enthalpy above the lowest of these (eV) |
| --- | --- |
| FC(F)[C@H]1C[C@H]2CCCO[C@@H]2CS1 | 0.000 |
| FC(F)[C@H]1C[C@@H]2CCCO[C@H]2CS1 | 0.261 |
| FC(F)[C@H]1C[C@@H]2CCCO[C@@H]2CS1 | 0.093 |
| FC(F)[C@H]1C[C@H]2CCCO[C@H]2CS1 | 0.110 |

C13H25N5O2 (±0.04 eV)

| isomer | enthalpy above the lowest of these (eV) |
| --- | --- |
| O=C(O)N1CCC[C@H](CN[C@@H]2CCN[C@H]3NCN[C@H]32)C1 | 0.000 |
| CN[C@H]1C[C@H](CN)C[C@@H]1[C@@H](O)n1nc(CCO)nc1C | 0.335 |

C16H29NOSi (±0.013 eV)

| isomer | enthalpy above the lowest of these (eV) |
| --- | --- |
| C=C[C@H]1C[C@H]2C[C@H](NC(C)=O)[C@H]([Si](C)(C)C)CC[C@H]21 | 0.009 |
| C=C[C@H]1C[C@H]2C[C@H](NC(C)=O)[C@H]([Si](C)(C)C)CC[C@@H]21 | 0.042 |
| C=C[C@H]1C[C@@H]2C[C@H](NC(C)=O)[C@@H]([Si](C)(C)C)CC[C@@H]21 | 0.000 |
| C=C[C@H]1C[C@H]2C[C@@H](NC(C)=O)[C@@H]([Si](C)(C)C)CC[C@@H]21 | 0.065 |